## Acidities of CN(C)c1ccc2c(C(N)=O)c[nH]c2c1 (calculated, isolated molecules, 298.15 K, from a machine-learned potential, ±3 kJ/mol)

{"ion_formed": "CN(C)c1ccc2c(C(N)=O)c[n-]c2c1", "atom": "N", "deprotonation_enthalpy_kj_per_mol": 1418.5}
{"ion_formed": "CN(C)c1ccc2c(C([NH-])=O)c[nH]c2c1", "atom": "N", "deprotonation_enthalpy_kj_per_mol": 1499.2}